## Bonds broken and formed (computed, gas phase, 298.15 K, bond dissociation enthalpies in kJ/mol, from a machine-learned potential, ±2 kJ/mol)

CC(=O)CC(O)C(N)=O + Cl (hydrogen chloride) -> NC(=O)C(O)CC(=O)CCl + [H][H] (hydrogen): ΔH 85 kJ/mol
  broken: C-H in CC(=O)CC(O)C(N)=O 405, Cl-H in Cl (hydrogen chloride) 431
  formed: C-Cl in NC(=O)C(O)CC(=O)CCl 316, H-H in [H][H] (hydrogen) 435